## Computed conformers (isolated molecules, atoms numbered as in the SMILES, hydrogens last, ±0.004 eV)

### COC/C=C(/O)Cc1ccc(C)cc1

conformer	shape	relative energy (eV)
1	C1-O2-C3-C4 -176°; O2-C3-C4-C5 -78°; C4-C5-O6-H21 -158°; C4-C5-C7-C8 120°; C5-C7-C8-C9 107°	0.000
2	C1-O2-C3-C4 -69°; O2-C3-C4-C5 121°; C4-C5-O6-H21 2°; C4-C5-C7-C8 -82°; C5-C7-C8-C9 132°	0.001
3	C1-O2-C3-C4 67°; O2-C3-C4-C5 -121°; C4-C5-O6-H21 -162°; C4-C5-C7-C8 133°; C5-C7-C8-C9 113°	0.017
4	C1-O2-C3-C4 -71°; O2-C3-C4-C5 117°; C4-C5-O6-H21 -3°; C4-C5-C7-C8 92°; C5-C7-C8-C9 62°	0.018
5	C1-O2-C3-C4 70°; O2-C3-C4-C5 -107°; C4-C5-O6-H21 161°; C4-C5-C7-C8 -129°; C5-C7-C8-C9 66°	0.022

### COC/C=C(\O)Cc1ccc(C)cc1

conformer	shape	relative energy (eV)
1	C1-O2-C3-C4 71°; O2-C3-C4-C5 35°; C4-C5-O6-H21 -8°; C4-C5-C7-C8 -4°; C5-C7-C8-C9 -87°; hydrogen bond O6-H···O2 1.85 Å	0.000
2	C1-O2-C3-C4 180°; O2-C3-C4-C5 0°; C4-C5-O6-H21 0°; C4-C5-C7-C8 0°; C5-C7-C8-C9 89°; hydrogen bond O6-H···O2 1.80 Å	0.019
3	C1-O2-C3-C4 180°; O2-C3-C4-C5 -1°; C4-C5-O6-H21 0°; C4-C5-C7-C8 0°; C5-C7-C8-C9 -89°; hydrogen bond O6-H···O2 1.80 Å	0.020
4	C1-O2-C3-C4 72°; O2-C3-C4-C5 34°; C4-C5-O6-H21 -6°; C4-C5-C7-C8 -111°; C5-C7-C8-C9 -87°; hydrogen bond O6-H···O2 1.86 Å	0.035
5	C1-O2-C3-C4 179°; O2-C3-C4-C5 4°; C4-C5-O6-H21 0°; C4-C5-C7-C8 -112°; C5-C7-C8-C9 -89°; hydrogen bond O6-H···O2 1.80 Å	0.055

### COC/C=C(/O)Cc1ccc(N)cc1

conformer	shape	relative energy (eV)
1	C1-O2-C3-C4 177°; O2-C3-C4-C5 79°; C4-C5-O6-H21 157°; C4-C5-C7-C8 -120°; C5-C7-C8-C9 68°	0.000
2	C1-O2-C3-C4 64°; O2-C3-C4-C5 72°; C4-C5-O6-H21 159°; C4-C5-C7-C8 -124°; C5-C7-C8-C9 74°	0.001
3	C1-O2-C3-C4 -71°; O2-C3-C4-C5 121°; C4-C5-O6-H21 2°; C4-C5-C7-C8 -82°; C5-C7-C8-C9 130°	0.007
4	C1-O2-C3-C4 -67°; O2-C3-C4-C5 121°; C4-C5-O6-H21 162°; C4-C5-C7-C8 -133°; C5-C7-C8-C9 -114°	0.011
5	C1-O2-C3-C4 -70°; O2-C3-C4-C5 107°; C4-C5-O6-H21 -161°; C4-C5-C7-C8 130°; C5-C7-C8-C9 115°	0.018